## Electron affinities of radicals, calculated (isolated molecules, 298.15 K, from a machine-learned potential, ±0.5 kcal/mol)

radical: anion; electron affinity (kcal/mol)
- [CH2]C(=O)NC(C)(C)CCl: [CH2-]C(=O)NC(C)(C)CCl; 41.8
- [CH2]C(=O)OC1CCC(CO)CC1: [CH2-]C(=O)OC1CCC(CO)CC1; 42.6
- CC(=O)OC1CCC(C[O])CC1: CC(=O)OC1CCC(C[O-])CC1; 47.6
- [CH2]C(=O)CC(=O)OCC: [CH2-]C(=O)CC(=O)OCC; 47.7
- C#Cc1cccc(CC[O])c1: C#Cc1cccc(CC[O-])c1; 50.8
- [CH2]S(=O)(=O)c1ccnc2nccnc12: [CH2-]S(=O)(=O)c1ccnc2nccnc12; 62.6
- CCOC(=O)[CH]C(C)=O: CCOC(=O)[CH-]C(C)=O; 63.5
- Cc1cccc(C(=O)[N]CCc2ccccc2)c1: Cc1cccc(C(=O)[N-]CCc2ccccc2)c1; 69.9
- [NH]C(=O)c1cnccc1C1CC1: [NH-]C(=O)c1cnccc1C1CC1; 74.5
- [C]#Cc1cccc(CCO)c1: [C-]#Cc1cccc(CCO)c1; 76.5